Calculated molecules in contact (isolated molecules, best geometry found, against the relaxed molecules far apart, machine-learned potential, ±0.4 kJ/mol)

{"pair": "c1ccncc1 with [H][H]", "interaction_energy_kj_per_mol": -4, "closest_contact": "H···H 2.55 Å"}

13
c1ccncc1 and [H][H], interaction energy -4 kJ/mol
C 0.1689 -1.8159 0.2875
C -0.3354 -1.5035 -0.9676
C -0.4925 -0.1646 -1.3059
N -0.1858 0.8468 -0.4895
C 0.2964 0.5302 0.7145
C 0.4915 -0.7760 1.1484
H 0.3070 -2.8448 0.5877
H -0.6029 -2.2762 -1.6732
H -0.8826 0.1123 -2.2766
H 0.5371 1.3637 1.3621
H 0.8863 -0.9655 2.1356
H -0.1386 3.4335 0.0427
H -0.0496 4.0599 0.4342